**Calculated heats of reaction (isolated molecules, 298.15 K, ±0.9 kcal/mol)**

reaction                                                                                                    type                                             ΔH (kcal/mol)
N#Cc1nc(Cc2ccccc2)c[nH]1 + O[N+](=O)[O-] (nitric acid) -> N#Cc1nc(Cc2ccccc2[N+](=O)[O-])c[nH]1 + O (water)  nitration of the aromatic ring with nitric acid  -29.7